# Bond dissociation enthalpies (computed, isolated molecules, 298.15 K, ±0.018 eV)

## C=C(C)C1CCC1

{"bond": "C-H", "radicals_formed": "[CH]=C(C)C1CCC1 + [H]", "bond_dissociation_enthalpy_ev": 4.854}
{"bond": "C-H", "radicals_formed": "C=C(C)C1[CH]CC1 + [H]", "bond_dissociation_enthalpy_ev": 4.381}
{"bond": "C-H", "radicals_formed": "C=C(C)C1C[CH]C1 + [H]", "bond_dissociation_enthalpy_ev": 4.359}
{"bond": "C-C", "radicals_formed": "C=[C]C + [CH]1CCC1", "bond_dissociation_enthalpy_ev": 4.320}
{"bond": "C-C", "radicals_formed": "C=[C]C1CCC1 + [CH3]", "bond_dissociation_enthalpy_ev": 4.282}
{"bond": "C-H", "radicals_formed": "[CH2]C(=C)C1CCC1 + [H]", "bond_dissociation_enthalpy_ev": 3.863}
{"bond": "C-H", "radicals_formed": "C=C(C)[C]1CCC1 + [H]", "bond_dissociation_enthalpy_ev": 3.706}

## C=C(C)C1CO1

{"bond": "C-H", "radicals_formed": "[CH]=C(C)C1CO1 + [H]", "bond_dissociation_enthalpy_ev": 4.860}
{"bond": "C-C", "radicals_formed": "C=[C]C + [CH]1CO1", "bond_dissociation_enthalpy_ev": 4.553}
{"bond": "C-H", "radicals_formed": "C=C(C)C1[CH]O1 + [H]", "bond_dissociation_enthalpy_ev": 4.535}
{"bond": "C-C", "radicals_formed": "C=[C]C1CO1 + [CH3]", "bond_dissociation_enthalpy_ev": 4.356}
{"bond": "C-H", "radicals_formed": "C=C(C)[C]1CO1 + [H]", "bond_dissociation_enthalpy_ev": 4.107}
{"bond": "C-H", "radicals_formed": "[CH2]C(=C)C1CO1 + [H]", "bond_dissociation_enthalpy_ev": 3.827}

## C=C(C)C=O

{"bond": "C-H", "radicals_formed": "[CH]=C(C)C=O + [H]", "bond_dissociation_enthalpy_ev": 4.871}
{"bond": "C-C", "radicals_formed": "C=[C]C=O + [CH3]", "bond_dissociation_enthalpy_ev": 4.554}
{"bond": "C-C", "radicals_formed": "C=[C]C + [CH]=O", "bond_dissociation_enthalpy_ev": 4.141}
{"bond": "C-H", "radicals_formed": "C=C(C)[C]=O + [H]", "bond_dissociation_enthalpy_ev": 3.952}
{"bond": "C-H", "radicals_formed": "[CH2]C(=C)C=O + [H]", "bond_dissociation_enthalpy_ev": 3.912}